# Geometry and vibrations, calculated (isolated molecules, Å, at the energy minimum)

## Sc1cc(C2CC2)[nH]n1, C6H8N2S

Harmonic vibrations (cm^-1): 12, 108, 145, 151, 240, 275, 368, 458, 469, 517, 636, 682, 703, 796, 808, 836, 906, 913, 942, 978, 1032, 1060, 1086, 1091, 1133, 1150, 1175, 1208, 1222, 1276, 1370, 1417, 1437, 1474, 1484, 1514, 1616, 2717, 3150, 3156, 3162, 3239, 3252, 3269, 3681
Zero-point energy: 348.8 kJ/mol
Entropy at 298.15 K (vibrations below 60 cm^-1 counted as 60): 387.9 J/(mol K)
Rotational constants (GHz): 4.501, 0.701, 0.631

17
C6H8N2S
C 1.7606 1.1464 -1.0857
C -1.5500 -1.5767 0.7636
N 1.3571 -0.6346 -0.0353
C 0.5107 1.3288 -0.4571
H -3.0112 0.0240 1.2552
C -0.8231 -0.2953 1.0869
H -1.2398 -2.1116 -0.1215
H -0.1301 2.1915 -0.4894
C -2.2313 -0.2545 0.5641
C 0.2833 0.1471 0.2175
H 1.5165 -1.5684 0.2940
S 2.5853 2.3142 -2.0978
H -0.7019 -0.0705 2.1379
H 3.6314 1.5174 -2.3386
N 2.2771 -0.0502 -0.8321
H -1.8674 -2.1948 1.5886
H -2.3673 0.0871 -0.4503

## c1ccc(Cc2cc(-c3ccccc3)n[nH]2)cc1, C16H14N2

Harmonic vibrations (cm^-1): 2, 11, 23, 48, 88, 114, 196, 217, 258, 322, 334, 372, 407, 410, 465, 485, 507, 547, 600, 626, 628, 662, 682, 701, 708, 713, 725, 777, 788, 804, 836, 858, 862, 930, 934, 942, 968, 990, 990, 1006, 1008, 1017, 1019, 1044, 1048, 1050, 1074, 1100, 1100, 1171, 1173, 1178, 1197, 1199, 1200, 1223, 1235, 1294, 1314, 1331, 1338, 1353, 1364, 1426, 1468, 1483, 1487, 1491, 1509, 1534, 1554, 1607, 1633, 1634, 1654, 1658, 3044, 3090, 3172, 3174, 3179, 3185, 3188, 3195, 3198, 3205, 3209, 3211, 3263, 3662
Zero-point energy: 685.9 kJ/mol
Entropy at 298.15 K (vibrations below 60 cm^-1 counted as 60): 504.9 J/(mol K)
Rotational constants (GHz): 1.625, 0.158, 0.153

32
C16H14N2
H -0.1065 -3.7817 5.7577
H -1.1390 1.7431 -5.5095
C -0.0646 2.9417 -2.0031
C 1.1239 -2.6563 4.4048
H 2.0186 -2.7593 5.0022
C -0.8428 2.0815 -4.5268
H -2.1440 -3.5346 4.3726
N -1.0019 -0.9318 0.3932
H -2.0213 3.8729 -4.6094
H 2.1931 -0.3117 0.9567
H -2.0521 -2.2733 2.2447
C -1.1671 -2.3852 2.8541
C -0.9492 3.7040 -2.7548
H 0.4379 0.3940 -4.1708
C 0.0284 -1.8046 2.4212
C 0.7153 0.1423 -0.5974
C 0.0459 1.3207 -3.7711
C 0.4485 1.7450 -2.5068
H -1.2494 0.0550 -1.3699
H 0.2348 3.2752 -1.0177
H -1.3314 4.6332 -2.3565
H 2.1517 1.5559 -1.2227
C -1.3390 3.2761 -4.0213
C 1.1711 -1.9489 3.2094
C -1.2127 -3.0914 4.0483
C 1.3996 0.9150 -1.6833
C 1.1896 -0.3939 0.5787
N -0.5886 -0.2092 -0.6614
H 2.1049 -1.5081 2.8886
C 0.0827 -1.0575 1.1588
H 1.9322 0.2223 -2.3376
C -0.0686 -3.2305 4.8290

## c1ccc(Cc2cc(C3CC3)[nH]n2)cc1, C13H14N2

Harmonic vibrations (cm^-1): 12, 15, 23, 45, 120, 148, 222, 254, 299, 344, 400, 410, 449, 472, 509, 586, 591, 628, 694, 704, 710, 731, 788, 804, 808, 833, 839, 860, 909, 921, 937, 942, 988, 1001, 1004, 1019, 1031, 1050, 1058, 1085, 1095, 1098, 1130, 1156, 1172, 1181, 1195, 1198, 1206, 1228, 1228, 1269, 1316, 1342, 1365, 1401, 1450, 1472, 1475, 1481, 1491, 1507, 1523, 1532, 1627, 1634, 1654, 3047, 3098, 3149, 3156, 3160, 3169, 3172, 3184, 3194, 3206, 3239, 3252, 3261, 3682
Zero-point energy: 637.8 kJ/mol
Entropy at 298.15 K (vibrations below 60 cm^-1 counted as 60): 475.8 J/(mol K)
Rotational constants (GHz): 1.115, 0.321, 0.288

29
C13H14N2
C 2.9529 1.7775 -0.9219
C 1.8597 0.8672 1.0351
C 0.3082 -1.0861 1.0797
N -0.6354 -2.7069 0.1026
H 0.9847 0.0046 2.7793
H -3.1347 0.3005 -0.9367
C 2.5128 0.6860 -0.1856
C 1.3686 -0.3286 1.8137
H 2.1909 -1.0173 2.0086
C 2.0938 3.2616 0.7628
C -0.9531 -0.6222 0.6414
H 3.0844 3.9208 -1.0237
H -0.7246 -3.6368 -0.2613
C -2.8328 -1.8738 -0.6665
H -4.6653 -0.6826 -1.0273
C -2.9462 -1.5491 -2.1390
H 2.6670 -0.3191 -0.5573
C -1.5380 -1.7002 0.0138
N 0.4969 -2.3582 0.7471
H -2.0545 -1.1836 -2.6247
H -3.5807 -2.1788 -2.7434
C 2.7425 3.0711 -0.4500
H 1.9269 4.2615 1.1383
H -3.4289 -2.7071 -0.3191
C 1.6567 2.1632 1.4999
H 3.4596 1.6220 -1.8643
H -1.3730 0.3597 0.7705
H 1.1526 2.3151 2.4459
C -3.5909 -0.6604 -1.1179

## Brc1cncc(C2CC2)c1, C8H8BrN

Harmonic vibrations (cm^-1): 60, 117, 128, 189, 271, 317, 338, 383, 451, 554, 576, 664, 717, 786, 832, 837, 885, 928, 931, 934, 967, 1036, 1055, 1078, 1079, 1125, 1133, 1160, 1207, 1225, 1243, 1265, 1334, 1406, 1462, 1474, 1478, 1519, 1597, 1631, 3145, 3148, 3164, 3175, 3192, 3193, 3233, 3246
Zero-point energy: 370.1 kJ/mol
Entropy at 298.15 K (vibrations below 60 cm^-1 counted as 60): 398.5 J/(mol K)
Rotational constants (GHz): 1.720, 0.525, 0.415

18
C8H8BrN
C 0.2744 -0.2371 -0.2916
H 0.4539 1.6670 1.6978
C -0.9376 0.4448 -0.3910
H 1.9545 0.9984 2.4838
C 0.7704 -0.8272 -1.4545
H -0.7833 -0.4486 2.2507
C 0.2960 -0.4656 2.2906
H 1.7093 -1.3668 -1.4207
C 1.0326 0.7941 1.9620
H -1.4768 -0.0942 -3.6921
N 0.1653 -0.7820 -2.6421
C -0.9914 -0.1275 -2.7264
Br -3.2060 1.4022 -1.8171
C 1.0279 -0.3484 0.9767
H -1.3874 0.9285 0.4652
C -1.5652 0.4930 -1.6231
H 1.9488 -0.9081 0.8949
H 0.7147 -1.1225 3.0369